Computed reaction enthalpies from bond strengths (gas phase, 298.15 K, bond dissociation enthalpies in kJ/mol, ±2 kJ/mol):

COc1nc(C)co1 + Br -> Cc1coc(Br)n1 + CO; broken C-O in COc1nc(C)co1 471, Br-H in Br 365; formed C-Br in Cc1coc(Br)n1 351, O-H in CO 438; ΔH 836 - 789 = 47 kJ/mol

COc1nc(C=O)co1 + OO -> COc1nc(C(=O)O)co1 + O; broken C-H in COc1nc(C=O)co1 383, O-O in OO 210; formed C-O in COc1nc(C(=O)O)co1 458, H-O in O 496; ΔH 593 - 954 = -361 kJ/mol